One bond to hydrogen stretched or pressed: calculated positions (Å) and forces (eV/Å, ±0.009); atoms in the order of the SMILES, hydrogens last

molecule,bond,relaxed length (Å),length (Å),"force on H, away from its neighbour (eV/Å)",energy above the relaxed shape (eV)
C/N=C(\Cc1ccco1)Oc1ccccc1,C4–H21,1.09,1.20,-2.65,0.16
CC(C)(C)[C@@H](O)/C=C\c1cccs1,C3–H18,1.09,1.20,-2.64,0.16

# C/N=C(\Cc1ccco1)Oc1ccccc1

atom,x (Å),y (Å),z (Å),Fx (eV/Å),Fy (eV/Å),Fz (eV/Å)
C1,1.61,1.27,1.63,0.00,-0.02,0.03
N2,0.39,0.59,1.24,0.01,0.02,0.00
C3,0.46,-0.52,0.65,-0.02,-0.15,-0.05
C4,1.67,-1.32,0.24,-0.65,-2.20,-0.42
C5,2.29,-0.76,-0.99,-0.02,-0.15,0.04
C6,2.03,0.33,-1.76,-0.01,0.02,-0.01
C7,3.00,0.32,-2.81,-0.03,0.03,0.00
C8,3.77,-0.77,-2.60,0.01,-0.03,0.02
O9,3.35,-1.44,-1.49,0.01,0.01,-0.01
O10,-0.67,-1.17,0.25,-0.05,0.02,0.01
C11,-1.88,-0.51,0.47,0.00,0.02,-0.04
C12,-2.42,0.27,-0.53,-0.02,0.01,0.03
C13,-3.66,0.87,-0.33,0.02,-0.02,-0.01
C14,-4.35,0.67,0.86,-0.03,0.01,0.02
C15,-3.80,-0.13,1.85,0.04,0.00,-0.02
C16,-2.56,-0.73,1.66,-0.01,-0.01,0.03
H17,2.53,0.76,1.38,0.01,0.00,0.00
H18,1.58,1.44,2.71,0.00,0.00,0.00
H19,1.63,2.25,1.16,0.00,0.02,-0.02
H20,2.40,-1.33,1.05,-0.02,-0.09,-0.02
H21,1.32,-2.45,0.04,0.76,2.50,0.44
H22,1.25,1.05,-1.59,0.00,0.01,-0.01
H23,3.11,1.03,-3.62,0.00,0.00,0.00
H24,4.62,-1.20,-3.11,0.00,0.00,0.00
H25,-1.86,0.41,-1.45,0.01,-0.01,-0.01
H26,-4.09,1.48,-1.11,0.00,0.00,0.00
H27,-5.32,1.13,1.00,0.01,0.00,-0.01
H28,-4.33,-0.29,2.78,-0.01,0.00,0.01
H29,-2.11,-1.35,2.43,-0.01,0.01,-0.01

# CC(C)(C)[C@@H](O)/C=C\c1cccs1

atom,x (Å),y (Å),z (Å),Fx (eV/Å),Fy (eV/Å),Fz (eV/Å)
C1,-0.92,2.49,-1.33,-0.02,0.01,0.01
C2,-0.44,1.72,-0.10,0.04,0.16,-0.02
C3,1.09,1.67,-0.09,0.83,2.17,-0.20
C4,-0.92,2.44,1.16,0.01,0.02,0.00
C5,-1.00,0.29,-0.08,0.02,-0.06,0.03
O6,-2.42,0.39,0.04,0.00,0.02,-0.01
C7,-0.70,-0.51,-1.31,-0.03,0.03,-0.03
C8,-0.04,-1.68,-1.40,0.02,-0.01,0.05
C9,0.63,-2.41,-0.33,0.01,0.03,0.02
C10,1.36,-1.96,0.75,-0.01,-0.02,-0.01
C11,1.86,-3.01,1.56,-0.02,0.01,-0.04
C12,1.51,-4.25,1.09,0.00,0.00,0.00
S13,0.58,-4.13,-0.34,0.00,-0.01,0.00
H14,-2.00,2.44,-1.42,0.01,0.00,0.00
H15,-0.48,2.08,-2.25,0.00,0.00,0.00
H16,-0.62,3.53,-1.25,0.00,-0.03,0.00
H17,1.47,1.07,-0.92,0.04,0.09,-0.01
H18,1.53,2.78,-0.19,-0.96,-2.45,0.22
H19,1.46,1.25,0.85,0.04,0.09,0.00
H20,-2.00,2.56,1.16,-0.01,0.00,0.00
H21,-0.64,1.89,2.06,0.00,-0.01,0.01
H22,-0.46,3.43,1.22,-0.01,-0.02,-0.01
H23,-0.60,-0.22,0.80,0.00,0.00,0.00
H24,-2.78,-0.50,0.02,0.00,-0.01,0.00
H25,-1.15,-0.12,-2.22,0.01,0.00,0.01
H26,-0.03,-2.16,-2.37,0.00,-0.01,-0.03
H27,1.56,-0.92,0.93,0.00,0.00,0.00
H28,2.45,-2.86,2.45,0.02,0.00,0.02
H29,1.75,-5.21,1.50,0.00,0.00,0.00